Conformers of COC(=O)N1C[C@@H](C(=O)O)CC1=O (computed, gas phase, atoms numbered as in the SMILES, hydrogens last, from a machine-learned potential, ±0.004 eV):

conformer	shape	energy above the lowest (eV)
1	C1-O2-C3-O4 0°; O2-C3-N5-C6 179°; C6-C7-C8-O9 105°; C7-C8-O10-H20 178°	0.000
2	C1-O2-C3-O4 0°; O2-C3-N5-C6 180°; C6-C7-C8-O9 23°; C7-C8-O10-H20 -177°	0.004
3	C1-O2-C3-O4 1°; O2-C3-N5-C6 -179°; C6-C7-C8-O9 109°; C7-C8-O10-H20 179°	0.014
4	C1-O2-C3-O4 -1°; O2-C3-N5-C6 179°; C6-C7-C8-O9 -117°; C7-C8-O10-H20 -179°	0.036